## Reaction enthalpies from bond strengths (calculated, isolated molecules, 298.15 K, bond dissociation enthalpies in kcal/mol, from a machine-learned potential, ±0.5 kcal/mol)

C=C(C)C=COC[SiH3] + C → CC=COC[SiH3] + C=CC
Broken: C-C in C=C(C)C=COC[SiH3] 115.7, C-H in C 104.7
Formed: C-C in CC=COC[SiH3] 103.1, C-H in C=CC 107.6
ΔH = 220.4 - 210.7 = 9.7 kcal/mol

O=C(O)C1CC=CCC1 + [H][H] → C1=CCCCC1 + O=CO
Broken: C-C in O=C(O)C1CC=CCC1 91.7, H-H in [H][H] 104.1
Formed: C-H in C1=CCCCC1 98.8, C-H in O=CO 98.4
ΔH = 195.8 - 197.2 = -1.4 kcal/mol